# Conformers, computed (isolated molecules, atoms numbered as in the SMILES, hydrogens last, from a machine-learned potential, ±0.004 eV)

## CS(=O)(=O)[C@H]1CCC[C@@H](CN)C1

conformer	shape	relative energy (eV)
1	C1-S2-C5-C6 62°; C8-C9-C10-N11 -63°; C9-C10-N11-H26 75°; S2 on C5 equatorial; C10 on C9 equatorial	0.000
2	C1-S2-C5-C6 173°; C8-C9-C10-N11 -63°; C9-C10-N11-H26 -168°; S2 on C5 equatorial; C10 on C9 equatorial	0.001
3	C1-S2-C5-C6 62°; C8-C9-C10-N11 -176°; C9-C10-N11-H26 55°; S2 on C5 equatorial; C10 on C9 equatorial	0.002
4	C1-S2-C5-C6 -67°; C8-C9-C10-N11 61°; C9-C10-N11-H26 163°; S2 on C5 equatorial; C10 on C9 equatorial	0.003
5	C1-S2-C5-C6 175°; C8-C9-C10-N11 -62°; C9-C10-N11-H26 62°; S2 on C5 equatorial; C10 on C9 equatorial	0.011

## CC(=O)C[C@H]1N[C@@H]1[N+](=O)[O-]

conformer	shape	relative energy (eV)
1	C1-C2-C4-C5 -166°; C2-C4-C5-N6 88°; N6-C7-N8-O9 -19°	0.000
2	C1-C2-C4-C5 -178°; C2-C4-C5-N6 -154°; N6-C7-N8-O9 158°	0.014
3	C1-C2-C4-C5 174°; C2-C4-C5-N6 -155°; N6-C7-N8-O9 -21°	0.015
4	C1-C2-C4-C5 -92°; C2-C4-C5-N6 81°; N6-C7-N8-O9 162°	0.029

## CC(=O)n1cc2ccc(O)cc2c1

conformer	shape	relative energy (eV)
1	C1-C2-N4-C5 0°; C8-C9-O10-H20 180°	0.000
2	C1-C2-N4-C5 180°; C8-C9-O10-H20 180°	0.001
3	C1-C2-N4-C5 180°; C8-C9-O10-H20 1°	0.033